## Computed effects of one substituent (isolated molecules, 298.15 K, from a machine-learned potential, ±0.4 kcal/mol)

### Bond dissociation enthalpy

| substituent | molecule | product | bond dissociation enthalpy (kcal/mol) |
| --- | --- | --- | --- |
| phosphono | CC(CCS)P(=O)(O)O | CC([CH]CS)P(=O)(O)O + [H] | 94.6 |
| methylsulfonyl | CC(CCS)S(C)(=O)=O | CC([CH]CS)S(C)(=O)=O + [H] | 95.9 |
| bromo | CC(Br)CCS | CC(Br)[CH]CS + [H] | 95.9 |
| hydroxymethyl | CC(CO)CCS | CC([CH]CS)CO + [H] | 96.4 |
| tert-butyl | CC(CCS)C(C)(C)C | CC([CH]CS)C(C)(C)C + [H] | 96.4 |
| acetamido | CC(=O)NC(C)CCS | CC(=O)NC(C)[CH]CS + [H] | 97.1 |
| mercapto | CC(S)CCS | CC(S)[CH]CS + [H] | 97.3 |
| ethyl | CCC(C)CCS | CCC(C)[CH]CS + [H] | 97.3 |
| isopropyl | CC(C)C(C)CCS | CC(C)C(C)[CH]CS + [H] | 97.4 |
| methylthio | CSC(C)CCS | CSC(C)[CH]CS + [H] | 97.5 |
| aminomethyl | CC(CN)CCS | CC([CH]CS)CN + [H] | 97.7 |
| H | CCCCS | CC[CH]CS + [H] | 97.7 |
| nitroamino | CC(CCS)N[N+](=O)[O-] | CC([CH]CS)N[N+](=O)[O-] + [H] | 97.8 |
| trifluoromethyl | CC(CCS)C(F)(F)F | CC([CH]CS)C(F)(F)F + [H] | 97.8 |
| hydroxy | CC(O)CCS | CC(O)[CH]CS + [H] | 97.8 |
| dimethylamino | CC(CCS)N(C)C | CC([CH]CS)N(C)C + [H] | 97.9 |
| methyl | CC(C)CCS | CC(C)[CH]CS + [H] | 98.0 |
| benzyl | CC(CCS)Cc1ccccc1 | CC([CH]CS)Cc1ccccc1 + [H] | 98.0 |
| phenyl | CC(CCS)c1ccccc1 | CC([CH]CS)c1ccccc1 + [H] | 98.1 |
| chloro | CC(Cl)CCS | CC(Cl)[CH]CS + [H] | 98.2 |
| vinyl | C=CC(C)CCS | C=CC(C)[CH]CS + [H] | 98.2 |
| cyclopropyl | CC(CCS)C1CC1 | CC([CH]CS)C1CC1 + [H] | 98.2 |
| acetyl | CC(=O)C(C)CCS | CC(=O)C(C)[CH]CS + [H] | 98.3 |
| amino | CC(N)CCS | CC(N)[CH]CS + [H] | 98.6 |
| methoxycarbonyl | COC(=O)C(C)CCS | COC(=O)C(C)[CH]CS + [H] | 98.6 |
| methylperoxy | COOC(C)CCS | COOC(C)[CH]CS + [H] | 98.6 |
| formyl | CC(C=O)CCS | CC([CH]CS)C=O + [H] | 98.8 |
| carbamoyl | CC(CCS)C(N)=O | CC([CH]CS)C(N)=O + [H] | 98.9 |
| methoxy | COC(C)CCS | COC(C)[CH]CS + [H] | 99.1 |
| acetoxy | CC(=O)OC(C)CCS | CC(=O)OC(C)[CH]CS + [H] | 99.1 |
| ethynyl | C#CC(C)CCS | C#CC(C)[CH]CS + [H] | 99.1 |
| fluoro | CC(F)CCS | CC(F)[CH]CS + [H] | 99.3 |
| carboxy | CC(CCS)C(=O)O | CC([CH]CS)C(=O)O + [H] | 99.4 |
| methylsulfonyloxy | CC(CCS)OS(C)(=O)=O | CC([CH]CS)OS(C)(=O)=O + [H] | 99.4 |
| cyano | CC(C#N)CCS | CC(C#N)[CH]CS + [H] | 99.4 |
| nitro | CC(CCS)[N+](=O)[O-] | CC([CH]CS)[N+](=O)[O-] + [H] | 99.9 |

### Proton affinity

| substituent | molecule | product | proton affinity (kcal/mol) |
| --- | --- | --- | --- |
| nitro | CS(=O)(=O)CNC[N+](=O)[O-] | CS(=O)(=O)C[NH2+]C[N+](=O)[O-] | 196.6 |
| fluoro | CS(=O)(=O)CNCF | CS(=O)(=O)C[NH2+]CF | 199.7 |
| cyano | CS(=O)(=O)CNCC#N | CS(=O)(=O)C[NH2+]CC#N | 199.9 |
| bromo | CS(=O)(=O)CNCBr | CS(=O)(=O)C[NH2+]CBr | 202.2 |
| chloro | CS(=O)(=O)CNCCl | CS(=O)(=O)C[NH2+]CCl | 202.4 |
| trifluoromethyl | CS(=O)(=O)CNCC(F)(F)F | CS(=O)(=O)C[NH2+]CC(F)(F)F | 203.6 |
| methylsulfonyl | CS(=O)(=O)CNCS(C)(=O)=O | CS(=O)(=O)C[NH2+]CS(C)(=O)=O | 205.6 |
| hydroxy | CS(=O)(=O)CNCO | CS(=O)(=O)C[NH2+]CO | 207.6 |
| mercapto | CS(=O)(=O)CNCS | CS(=O)(=O)C[NH2+]CS | 210.6 |
| formyl | CS(=O)(=O)CNCC=O | CS(=O)(=O)C[NH2+]CC=O | 210.8 |
| acetoxy | CC(=O)OCNCS(C)(=O)=O | CC(=O)OC[NH2+]CS(C)(=O)=O | 211.0 |
| carboxy | CS(=O)(=O)CNCC(=O)O | CS(=O)(=O)C[NH2+]CC(=O)O | 211.1 |
| ethynyl | C#CCNCS(C)(=O)=O | C#CC[NH2+]CS(C)(=O)=O | 211.7 |
| methoxy | COCNCS(C)(=O)=O | COC[NH2+]CS(C)(=O)=O | 212.3 |
| H | CNCS(C)(=O)=O | C[NH2+]CS(C)(=O)=O | 213.3 |
| methylthio | CSCNCS(C)(=O)=O | CSC[NH2+]CS(C)(=O)=O | 213.4 |
| methoxycarbonyl | COC(=O)CNCS(C)(=O)=O | COC(=O)C[NH2+]CS(C)(=O)=O | 214.0 |
| acetyl | CC(=O)CNCS(C)(=O)=O | CC(=O)C[NH2+]CS(C)(=O)=O | 214.1 |
| vinyl | C=CCNCS(C)(=O)=O | C=CC[NH2+]CS(C)(=O)=O | 216.1 |
| methyl | CCNCS(C)(=O)=O | CC[NH2+]CS(C)(=O)=O | 216.2 |
| carbamoyl | CS(=O)(=O)CNCC(N)=O | CS(=O)(=O)C[NH2+]CC(N)=O | 216.6 |
| ethyl | CCCNCS(C)(=O)=O | CCC[NH2+]CS(C)(=O)=O | 217.5 |
| dimethylamino | CN(C)CNCS(C)(=O)=O | CN(C)C[NH2+]CS(C)(=O)=O | 217.6 |
| amino | CS(=O)(=O)CNCN | CS(=O)(=O)C[NH2+]CN | 218.0 |
| acetamido | CC(=O)NCNCS(C)(=O)=O | CC(=O)NC[NH2+]CS(C)(=O)=O | 218.3 |
| isopropyl | CC(C)CNCS(C)(=O)=O | CC(C)C[NH2+]CS(C)(=O)=O | 218.3 |
| phenyl | CS(=O)(=O)CNCc1ccccc1 | CS(=O)(=O)C[NH2+]Cc1ccccc1 | 218.8 |
| hydroxymethyl | CS(=O)(=O)CNCCO | CS(=O)(=O)C[NH2+]CCO | 219.1 |
| cyclopropyl | CS(=O)(=O)CNCC1CC1 | CS(=O)(=O)C[NH2+]CC1CC1 | 219.2 |
| tert-butyl | CC(C)(C)CNCS(C)(=O)=O | CC(C)(C)C[NH2+]CS(C)(=O)=O | 219.3 |
| benzyl | CS(=O)(=O)CNCCc1ccccc1 | CS(=O)(=O)C[NH2+]CCc1ccccc1 | 220.8 |
| aminomethyl | CS(=O)(=O)CNCCN | CS(=O)(=O)C[NH2+]CCN | 223.6 |

| substituent | molecule | product | proton affinity (kcal/mol) |
| --- | --- | --- | --- |
| cyano | N#CCP(=O)(O)O | N#CCP(=O)(O)[OH2+] | 163.0 |
| trifluoromethoxy | O=P(O)(O)COC(F)(F)F | O=P(O)([OH2+])COC(F)(F)F | 165.5 |
| trifluoromethyl | O=P(O)(O)CC(F)(F)F | O=P(O)([OH2+])CC(F)(F)F | 166.4 |
| bromo | O=P(O)(O)CBr | O=P(O)([OH2+])CBr | 166.8 |
| chloro | O=P(O)(O)CCl | O=P(O)([OH2+])CCl | 167.5 |
| difluoromethyl | O=P(O)(O)CC(F)F | O=P(O)([OH2+])CC(F)F | 169.8 |
| 4-cyanophenyl | N#Cc1ccc(CP(=O)(O)O)cc1 | N#Cc1ccc(CP(=O)(O)[OH2+])cc1 | 170.7 |
| H | methylphosphonic acid (CP(=O)(O)O) | CP(=O)(O)[OH2+] | 171.0 |
| mercapto | O=P(O)(O)CS | O=P(O)([OH2+])CS | 171.9 |
| 4-(trifluoromethyl)phenyl | O=P(O)(O)Cc1ccc(C(F)(F)F)cc1 | O=P(O)([OH2+])Cc1ccc(C(F)(F)F)cc1 | 172.9 |
| 4-pyridyl | O=P(O)(O)Cc1ccncc1 | O=P(O)([OH2+])Cc1ccncc1 | 173.0 |
| ethynyl | C#CCP(=O)(O)O | C#CCP(=O)(O)[OH2+] | 173.0 |
| methyl | CCP(=O)(O)O | CCP(=O)(O)[OH2+] | 173.0 |
| hydroxy | O=P(O)(O)CO | O=P(O)([OH2+])CO | 174.0 |
| 2-thienyl | O=P(O)(O)Cc1cccs1 | O=P(O)([OH2+])Cc1cccs1 | 174.1 |
| silyl | O=P(O)(O)C[SiH3] | O=P(O)([OH2+])C[SiH3] | 174.2 |
| dihydroxyboryl | O=P(O)(O)CB(O)O | O=P(O)([OH2+])CB(O)O | 174.2 |
| ethyl | CCCP(=O)(O)O | CCCP(=O)(O)[OH2+] | 174.3 |
| cyanomethyl | N#CCCP(=O)(O)O | N#CCCP(=O)(O)[OH2+] | 175.0 |
| vinyl | C=CCP(=O)(O)O | C=CCP(=O)(O)[OH2+] | 175.1 |
| cyclobutyl | O=P(O)(O)CC1CCC1 | O=P(O)([OH2+])CC1CCC1 | 175.3 |
| propynyl | CC#CCP(=O)(O)O | CC#CCP(=O)(O)[OH2+] | 175.6 |
| isopropyl | CC(C)CP(=O)(O)O | CC(C)CP(=O)(O)[OH2+] | 175.7 |
| 4-chlorophenyl | O=P(O)(O)Cc1ccc(Cl)cc1 | O=P(O)([OH2+])Cc1ccc(Cl)cc1 | 176.0 |
| 4-fluorophenyl | O=P(O)(O)Cc1ccc(F)cc1 | O=P(O)([OH2+])Cc1ccc(F)cc1 | 176.1 |
| tert-butyl | CC(C)(C)CP(=O)(O)O | CC(C)(C)CP(=O)(O)[OH2+] | 176.6 |
| fluoromethyl | O=P(O)(O)CCF | O=P(O)([OH2+])CCF | 176.9 |
| isopropenyl | C=C(C)CP(=O)(O)O | C=C(C)CP(=O)(O)[OH2+] | 177.6 |
| cyclopropyl | O=P(O)(O)CC1CC1 | O=P(O)([OH2+])CC1CC1 | 178.1 |
| methylthio | CSCP(=O)(O)O | CSCP(=O)(O)[OH2+] | 178.6 |
| phenyl | O=P(O)(O)Cc1ccccc1 | O=P(O)([OH2+])Cc1ccccc1 | 179.2 |
| methoxy | COCP(=O)(O)O | COCP(=O)(O)[OH2+] | 179.3 |
| propargyl | C#CCCP(=O)(O)O | C#CCCP(=O)(O)[OH2+] | 179.7 |
| trimethylsilyl | C[Si](C)(C)CP(=O)(O)O | C[Si](C)(C)CP(=O)(O)[OH2+] | 180.2 |
| 4-methylphenyl | Cc1ccc(CP(=O)(O)O)cc1 | Cc1ccc(CP(=O)(O)[OH2+])cc1 | 180.7 |
| 4-methoxyphenyl | COc1ccc(CP(=O)(O)O)cc1 | COc1ccc(CP(=O)(O)[OH2+])cc1 | 181.5 |
| allyl | C=CCCP(=O)(O)O | C=CCCP(=O)(O)[OH2+] | 182.0 |
| 2-furyl | O=P(O)(O)Cc1ccco1 | O=P(O)([OH2+])Cc1ccco1 | 182.1 |
| 4-aminophenyl | Nc1ccc(CP(=O)(O)O)cc1 | Nc1ccc(CP(=O)(O)[OH2+])cc1 | 183.6 |
| benzyl | O=P(O)(O)CCc1ccccc1 | O=P(O)([OH2+])CCc1ccccc1 | 183.8 |